Calculated positions (Å), relaxed molecules. Atoms in the order of the SMILES, hydrogens last

**CCCC(=N)[Si](C)(C)C**

Bonds of each atom but hydrogen, with their lengths:
C1: C2 1.522, H10 1.090, H11 1.091, H12 1.090
C2: C1 1.522, C3 1.518, H13 1.090, H14 1.090
C3: C2 1.518, C4 1.510, H15 1.097, H16 1.098
C4: C3 1.510, N5 1.285, Si6 1.898
N5: C4 1.285, H17 1.020
Si6: C4 1.898, C7 1.867, C8 1.868, C9 1.869
C7: Si6 1.867, H18 1.091, H19 1.091, H20 1.091
C8: Si6 1.868, H21 1.091, H22 1.090, H23 1.091
C9: Si6 1.869, H24 1.092, H25 1.091, H26 1.090

Angles: C1–C2–C3 112°, C2–C3–C4 115°, C3–C4–N5 118°, C3–C4–Si6 118°, N5–C4–Si6 124°, C4–Si6–C7 108°, C4–Si6–C8 109°, C4–Si6–C9 109°, C7–Si6–C8 110°, C7–Si6–C9 110°, C8–Si6–C9 110°

atom	x (Å)	y (Å)	z (Å)
C1	-2.502	1.456	-2.564
C2	-1.303	0.542	-2.356
C3	-0.856	0.524	-0.905
C4	0.317	-0.376	-0.599
N5	0.853	-1.027	-1.568
Si6	0.917	-0.483	1.199
C7	2.435	-1.569	1.248
C8	-0.440	-1.217	2.253
C9	1.328	1.235	1.809
H10	-2.820	1.460	-3.607
H11	-3.351	1.134	-1.959
H12	-2.267	2.483	-2.284
H13	-1.541	-0.475	-2.669
H14	-0.469	0.858	-2.983
H15	-0.598	1.539	-0.580
H16	-1.692	0.225	-0.259
H17	1.633	-1.592	-1.231
H18	2.825	-1.620	2.266
H19	2.214	-2.589	0.929
H20	3.229	-1.178	0.610
H21	-0.123	-1.287	3.295
H22	-1.342	-0.605	2.222
H23	-0.702	-2.220	1.914
H24	2.093	1.702	1.186
H25	1.704	1.199	2.832
H26	0.449	1.880	1.800

**NC/C=C\ON=O**

Bonds of each atom but hydrogen, with their lengths:
N1: C2 1.465, H8 1.011, H9 1.012
C2: N1 1.465, C3 1.495, H10 1.094, H11 1.091
C3: C2 1.495, C4 1.329, H12 1.080
C4: C3 1.329, O5 1.379, H13 1.081
O5: C4 1.379, N6 1.448
N6: O5 1.448, O7 1.164
O7: N6 1.164

Angles: N1–C2–C3 109°, C2–C3–C4 126°, C3–C4–O5 121°, C4–O5–N6 109°, O5–N6–O7 111°

C3=C4 Z: C2 and O5 on the same side

atom	x (Å)	y (Å)	z (Å)
N1	-0.603	1.402	-1.772
C2	0.327	0.466	-1.136
C3	-0.448	-0.639	-0.493
C4	-0.310	-1.050	0.763
O5	0.613	-0.474	1.611
N6	0.514	-1.085	2.920
O7	1.280	-0.605	3.653
H8	-0.091	2.116	-2.272
H9	-1.149	1.876	-1.064
H10	0.990	0.928	-0.399
H11	0.957	0.049	-1.923
H12	-1.194	-1.135	-1.096
H13	-0.887	-1.848	1.209